# Tautomers (computed, isolated molecules, 298.15 K, ±0.4 kcal/mol)

| tautomer A | tautomer B | ΔH (A to B) (kcal/mol) | ΔG (A to B) (kcal/mol) | B at equilibrium (%) |
| --- | --- | --- | --- | --- |
| CC(CO)CC=C(N)O | CC(CO)CCC(N)=O | -21.3 | -21.7 | >99 |
| CC(CO)CCC(=N)O | CC(CO)CCC(N)=O | -13.8 | -14.2 | >99 |
| CSC(CN)=C(O)O | CSC(CN)C(=O)O | -16.4 | -16.3 | >99 |
| N=C(O)CCl | NC(=O)CCl | -12.1 | -12.6 | >99 |
| NC(O)=CCl | NC(=O)CCl | -23.0 | -23.3 | >99 |
| C=CCCN=C(O)CN | C=CCCNC(=O)CN | -13.8 | -14.3 | >99 |
| C=CCCNC(O)=CN | C=CCCNC(=O)CN | -21.5 | -22.0 | >99 |
| C=CCCNC(O)C=N | C=CCCNC(=O)CN | -24.4 | -25.1 | >99 |
| OC(O)=C1C=CC=N1 | O=C(O)c1ccc[nH]1 | -24.9 | -25.1 | >99 |
| O=C(O)C1C=CC=N1 | O=C(O)c1ccc[nH]1 | -20.6 | -20.5 | >99 |
| Cc1c[nH]ccc1=N | Cc1cnccc1N | -14.7 | -14.5 | >99 |
| OC(=S)C(O)=CF | O=C(S)C(=O)CF | -6.5 | -7.3 | >99 |
| O=C(S)C(O)=CF | O=C(S)C(=O)CF | -4.5 | -4.6 | >99 |
| O=C(CF)C(O)=S | O=C(S)C(=O)CF | -3.4 | -3.9 | >99 |
| C=CC=C(O)OC | C=CCC(=O)OC | -19.8 | -20.3 | >99 |